**Computed geometry and vibrations (isolated molecules, Å, at the energy minimum)**

CS[C@H]1C[C@@H]1[C@H](CCl)B(O)O, C6H12BClO2S

Vibrational wavenumbers, cm⁻¹: 42, 45, 64, 89, 106, 129, 169, 187, 207, 268, 290, 319, 332, 411, 476, 571, 608, 647, 671, 681, 718, 748, 785, 840, 912, 920, 959, 977, 983, 1016, 1029, 1056, 1074, 1078, 1111, 1114, 1132, 1196, 1225, 1245, 1264, 1296, 1322, 1356, 1405, 1418, 1440, 1476, 1487, 1492, 1496, 3014, 3038, 3081, 3125, 3132, 3143, 3145, 3146, 3160, 3239, 3802, 3848
Zero-point energy: 483 kJ/mol
Entropy at 298.15 K (vibrations below 60 cm^-1 counted as 60): 481.1 J/(mol K)
Rotational constants (GHz): 1.090, 0.542, 0.396

23
CS[C@H]1C[C@@H]1[C@H](CCl)B(O)O C6H12BClO2S
C 0.61 0.38 0.88
H -1.85 -0.44 1.87
H 2.90 -0.98 0.64
C -1.69 -0.85 0.89
H -1.39 1.44 -2.88
H -1.86 1.16 -0.03
H -2.11 -1.83 0.72
Cl 2.35 0.23 -1.28
C -0.41 -0.50 0.19
H -0.01 -1.26 -0.47
C 1.38 1.23 -0.13
H 1.55 -1.22 3.67
H -0.31 0.02 -2.78
O 2.64 -1.12 1.56
B 1.48 -0.49 1.88
H -1.64 0.05 -3.95
C -1.71 0.11 -0.27
O 1.00 -0.64 3.15
H 2.09 1.89 0.35
H 0.70 1.80 -0.75
C -1.33 0.35 -2.95
H 0.06 1.10 1.50
S -2.45 -0.44 -1.79

CS[C@H]1C[C@@H]1[C@@H](CCl)B(O)O, C6H12BClO2S

Vibrational wavenumbers, cm⁻¹: 36, 53, 59, 82, 93, 111, 156, 170, 221, 245, 296, 320, 381, 433, 465, 502, 567, 614, 652, 690, 714, 745, 803, 848, 916, 935, 957, 978, 994, 1000, 1020, 1033, 1053, 1061, 1101, 1131, 1141, 1210, 1222, 1246, 1253, 1301, 1324, 1356, 1397, 1423, 1441, 1475, 1486, 1489, 1490, 2982, 3046, 3088, 3131, 3136, 3138, 3148, 3159, 3160, 3231, 3842, 3856
Zero-point energy: 482 kJ/mol
Entropy at 298.15 K (vibrations below 60 cm^-1 counted as 60): 486.4 J/(mol K)
Rotational constants (GHz): 1.306, 0.435, 0.376

23
CS[C@H]1C[C@@H]1[C@@H](CCl)B(O)O C6H12BClO2S
H -0.24 1.50 -1.49
H -0.78 -1.58 -0.68
C 0.75 -0.70 1.37
C -1.27 -0.67 -0.32
Cl -3.44 0.24 1.07
H -0.68 0.94 1.07
B -1.66 0.16 -1.61
C -0.29 0.05 0.58
C -2.49 -1.15 0.45
H 0.78 -1.78 1.25
S 1.97 1.68 0.39
O -2.72 -0.28 -2.35
H -2.22 -1.74 1.32
H 3.74 0.45 1.46
O -0.98 1.26 -2.05
H 4.01 0.58 -0.30
H 1.02 -0.33 2.34
C 3.67 1.11 0.59
H 1.43 -0.42 -0.72
H -2.88 0.27 -3.11
H 4.29 1.99 0.75
H -3.16 -1.71 -0.19
C 1.16 0.12 0.17

CS[C@H]1C[C@H]1OC[C@H]1CCS[C@H]1S(C)(=O)=O, C10H18O3S3

Vibrational wavenumbers, cm⁻¹: 21, 32, 52, 68, 73, 86, 111, 152, 170, 181, 183, 199, 206, 234, 246, 268, 303, 326, 352, 372, 409, 460, 499, 508, 564, 582, 592, 685, 717, 726, 740, 770, 800, 818, 835, 846, 897, 960, 964, 972, 976, 977, 991, 1006, 1028, 1054, 1073, 1081, 1110, 1113, 1134, 1137, 1163, 1178, 1185, 1188, 1230, 1251, 1257, 1272, 1297, 1305, 1318, 1345, 1352, 1356, 1369, 1381, 1394, 1440, 1456, 1468, 1474, 1486, 1486, 1496, 1508, 1524, 2996, 3040, 3043, 3062, 3068, 3082, 3085, 3096, 3113, 3121, 3132, 3144, 3146, 3149, 3156, 3165, 3187, 3251
Zero-point energy: 729 kJ/mol
Entropy at 298.15 K (vibrations below 60 cm^-1 counted as 60): 575.3 J/(mol K)
Rotational constants (GHz): 0.630, 0.256, 0.244

34
CS[C@H]1C[C@H]1OC[C@H]1CCS[C@H]1S(C)(=O)=O C10H18O3S3
H 2.67 -3.48 1.17
H 2.70 -1.34 2.15
C 0.32 2.04 -3.38
H 1.12 1.60 -2.79
C -1.15 2.92 0.28
H -0.52 4.22 -1.41
H 1.02 -1.50 2.67
H 2.04 -0.71 -0.08
C 1.24 -0.74 0.67
H -0.11 -1.06 -1.02
S 0.75 -3.17 -0.22
C 1.70 -1.62 1.83
C -2.50 -2.50 -0.18
C 0.94 0.70 1.03
H 1.18 -3.72 2.09
C 0.29 2.68 -0.05
H -1.40 3.77 0.90
H -2.10 -3.50 -0.26
H 0.61 3.03 -3.73
H 0.12 1.41 -4.25
H -2.58 -2.02 -1.15
C -0.64 3.18 -1.12
H -3.46 -2.50 0.33
H 0.06 0.79 1.66
O -2.00 -0.18 0.86
H -1.75 2.03 0.41
H 1.03 3.38 0.32
C 0.11 -1.49 -0.05
O 0.75 1.38 -0.19
S -1.46 -1.51 0.85
H 1.80 1.12 1.57
O -1.26 -2.20 2.10
C 1.67 -3.09 1.36
S -1.19 2.11 -2.41

CS[C@H]1C[C@H]1OC[C@@H]1CCS[C@H]1S(C)(=O)=O, C10H18O3S3

Vibrational wavenumbers, cm⁻¹: 28, 34, 43, 58, 76, 100, 128, 152, 165, 168, 190, 206, 224, 250, 261, 275, 292, 332, 352, 354, 461, 476, 490, 509, 536, 566, 614, 686, 703, 739, 750, 776, 819, 841, 848, 861, 906, 950, 953, 975, 978, 980, 988, 1004, 1014, 1043, 1059, 1078, 1089, 1114, 1125, 1136, 1166, 1177, 1187, 1201, 1237, 1255, 1261, 1291, 1296, 1317, 1325, 1348, 1353, 1353, 1379, 1385, 1388, 1430, 1459, 1468, 1472, 1485, 1486, 1493, 1497, 1525, 3012, 3041, 3047, 3050, 3058, 3068, 3075, 3096, 3105, 3123, 3134, 3138, 3140, 3151, 3159, 3165, 3176, 3236
Zero-point energy: 729 kJ/mol
Entropy at 298.15 K (vibrations below 60 cm^-1 counted as 60): 571.3 J/(mol K)
Rotational constants (GHz): 0.534, 0.307, 0.281

34
CS[C@H]1C[C@H]1OC[C@@H]1CCS[C@H]1S(C)(=O)=O C10H18O3S3
H 1.81 2.60 -1.65
C 2.18 0.62 -2.47
H 3.24 0.66 -2.21
C 1.72 -3.03 0.61
O 1.51 -0.95 2.16
C 1.10 -0.49 -0.36
H -2.46 2.29 1.31
C -3.00 -0.64 -1.39
C -1.90 0.41 2.34
H 2.09 -3.32 -0.37
H -2.84 -1.44 -2.11
H 2.07 0.76 -3.55
C 1.37 1.60 -1.65
H -4.04 -0.33 -1.42
S 2.07 -1.33 0.89
H 0.65 -3.19 0.70
H 2.25 -3.57 1.39
H -3.93 0.33 1.44
S -2.58 -1.30 0.23
C 0.31 1.68 0.68
H 2.32 1.19 0.22
H 0.36 1.67 -2.04
H -1.04 -0.24 2.39
O -0.98 1.31 0.20
C -2.89 0.13 1.24
H 0.44 1.33 1.70
H 0.06 -0.74 -0.14
C -1.98 1.33 1.16
H -2.35 0.20 -1.63
H -2.28 0.76 3.29
O 3.47 -1.10 0.65
C 1.34 1.03 -0.23
S 1.50 -1.00 -2.05
H 0.42 2.77 0.66

CS[C@H]1C[C@]2(C(=O)OCS)CC[C@H](C)CN[C@]2(C(C)=O)C1, C15H25NO3S2

Vibrational wavenumbers, cm⁻¹: 34, 41, 45, 63, 81, 93, 107, 120, 139, 149, 157, 167, 184, 195, 200, 233, 256, 258, 271, 284, 305, 309, 324, 332, 347, 362, 377, 391, 424, 433, 452, 502, 528, 541, 548, 612, 623, 639, 702, 723, 731, 756, 760, 792, 803, 820, 856, 886, 892, 923, 928, 954, 958, 969, 976, 980, 994, 1010, 1032, 1037, 1058, 1068, 1081, 1093, 1108, 1110, 1119, 1160, 1174, 1196, 1201, 1213, 1240, 1242, 1251, 1279, 1293, 1301, 1309, 1316, 1326, 1328, 1345, 1357, 1362, 1367, 1373, 1391, 1400, 1409, 1411, 1420, 1467, 1468, 1473, 1481, 1485, 1490, 1492, 1495, 1499, 1505, 1507, 1512, 1523, 1758, 1764, 2714, 2974, 3023, 3029, 3040, 3043, 3044, 3046, 3062, 3065, 3075, 3078, 3085, 3093, 3097, 3104, 3111, 3115, 3126, 3128, 3136, 3142, 3160, 3176, 3532
Zero-point energy: 1023 kJ/mol
Entropy at 298.15 K (vibrations below 60 cm^-1 counted as 60): 650.7 J/(mol K)
Rotational constants (GHz): 0.300, 0.238, 0.177

46
CS[C@H]1C[C@]2(C(=O)OCS)CC[C@H](C)CN[C@]2(C(C)=O)C1 C15H25NO3S2
C -0.89 1.74 0.43
H 2.05 1.92 1.28
O 0.02 2.45 0.06
H -0.07 2.04 -3.92
H 2.28 -0.85 -0.94
H -2.64 -0.48 1.33
H -1.40 -2.49 1.39
H 1.97 0.86 -0.72
H -2.87 -1.49 -2.20
C 2.09 1.05 1.95
C -0.18 -0.04 -1.78
N -0.20 0.00 2.01
H 0.76 -1.01 -4.69
H 0.89 0.52 3.65
C -0.68 0.24 0.65
C -1.43 -2.05 0.39
C -2.49 -2.51 -2.16
H -2.48 -0.32 -0.41
C -2.24 2.31 0.80
H -2.18 3.40 0.80
C 0.28 -0.43 -0.38
S 0.87 1.34 -4.57
H 4.12 1.54 2.53
H 2.89 2.14 3.65
C 2.43 -0.16 1.09
H -0.82 -0.33 -4.21
S -2.53 -3.18 -0.49
C 3.17 1.31 3.00
H 2.17 -1.08 1.63
H 0.71 -2.31 0.57
H -3.15 -3.14 -2.75
H 0.31 1.94 2.77
H -1.49 -2.55 -2.58
O 0.59 -0.63 -2.73
H -1.00 -0.11 2.62
C 0.73 0.93 2.65
H 3.51 -0.18 0.94
H 0.15 -2.50 -1.08
H -2.56 1.95 1.78
H 3.30 0.43 3.63
C 0.25 -0.28 -4.07
C 0.00 -1.93 -0.16
O -1.11 0.68 -2.06
H -2.98 1.99 0.07
C -1.95 -0.61 0.50
C 1.78 -0.12 -0.29

CS[C@H]1C[C@@]2(C(=O)OCS)CC[C@H](C)CN[C@]2(C(C)=O)C1, C15H25NO3S2

Vibrational wavenumbers, cm⁻¹: 28, 38, 47, 74, 77, 92, 97, 114, 122, 146, 161, 169, 183, 187, 201, 230, 241, 257, 273, 283, 289, 313, 316, 331, 348, 363, 375, 400, 426, 441, 478, 500, 534, 552, 573, 577, 620, 665, 701, 724, 734, 754, 768, 784, 803, 819, 852, 875, 888, 922, 931, 954, 957, 963, 970, 980, 998, 1017, 1027, 1042, 1063, 1066, 1078, 1090, 1095, 1109, 1116, 1145, 1169, 1182, 1194, 1200, 1212, 1236, 1260, 1278, 1296, 1302, 1309, 1313, 1317, 1334, 1348, 1352, 1362, 1364, 1374, 1390, 1394, 1401, 1410, 1427, 1466, 1468, 1473, 1476, 1482, 1489, 1492, 1494, 1504, 1506, 1507, 1520, 1528, 1756, 1767, 2708, 2993, 3000, 3019, 3028, 3040, 3048, 3053, 3056, 3060, 3069, 3074, 3080, 3102, 3110, 3115, 3120, 3122, 3129, 3134, 3142, 3149, 3165, 3186, 3589
Zero-point energy: 1023 kJ/mol
Entropy at 298.15 K (vibrations below 60 cm^-1 counted as 60): 652.5 J/(mol K)
Rotational constants (GHz): 0.303, 0.259, 0.164

46
CS[C@H]1C[C@@]2(C(=O)OCS)CC[C@H](C)CN[C@]2(C(C)=O)C1 C15H25NO3S2
C 1.10 -1.04 -1.22
C -0.47 0.68 -1.89
C 0.56 -0.93 2.37
C -3.66 1.54 -1.87
H -2.92 2.33 -1.73
C 2.15 0.51 3.58
H -1.70 0.44 3.08
H -0.86 1.67 -1.64
C -0.77 -0.31 0.31
H 1.58 0.31 4.49
C 2.79 -1.72 -2.69
H 2.96 -0.22 3.52
H 1.33 -1.70 2.40
C 1.33 1.18 -0.12
H 0.13 0.77 -2.80
H 3.77 -1.34 -2.96
H 0.78 2.08 0.15
H -1.24 -1.16 -2.69
H 2.60 1.50 3.67
H -4.53 1.96 -2.37
C 1.27 0.43 2.34
S 1.87 -2.21 -4.15
H 2.66 -0.25 0.83
H 2.89 -2.60 -2.06
C 2.11 0.67 1.08
H 2.03 1.46 -0.91
C 0.34 0.17 -0.69
H -3.09 1.26 2.35
O 0.79 -2.21 -1.09
H 0.53 1.23 2.41
C -1.59 -0.35 -2.05
O -1.49 1.99 0.58
H 0.04 -0.99 3.33
H 2.88 1.41 1.32
C -1.86 -0.91 -0.64
C -2.34 0.48 2.20
H -1.76 -2.00 -0.63
S -3.05 0.24 -2.95
N -0.39 -1.28 1.30
O 2.16 -0.67 -1.96
H -2.86 -0.68 -0.29
C -1.51 0.85 1.00
H -0.08 -2.11 0.82
H -2.80 -0.50 2.08
H -3.96 1.16 -0.90
H 2.26 -1.18 -4.91